Proton affinities, computed (gas phase, 298.15 K, machine-learned potential, ±1.8 kJ/mol)

**C#CC(N)CF**

| ion formed | atom | proton affinity (kJ/mol) |
| --- | --- | --- |
| C#CC([NH3+])CF | N | 889 |

**CCCC#CCC=O**

| ion formed | atom | proton affinity (kJ/mol) |
| --- | --- | --- |
| CCCC#CCC=[OH+] | O | 814 |

**N#Cc1ccc(CC(O)Cl)cc1**

| ion formed | atom | proton affinity (kJ/mol) |
| --- | --- | --- |
| [NH+]#Cc1ccc(CC(O)Cl)cc1 | N | 817 |
| N#Cc1ccc(CC([OH2+])Cl)cc1 | O | 742 |

**CC(C)(N)CO**

| ion formed | atom | proton affinity (kJ/mol) |
| --- | --- | --- |
| CC(C)([NH3+])CO | N | 940 |